# Enthalpies of isomers, computed (gas phase, 298.15 K)

## C14H20BrN5O (±0.9 kcal/mol)

isomer: ΔH relative to the lowest isomer listed (kcal/mol)
- CC(=O)[C@@H]1CCC[C@@]1(Br)N[C@@H]1CCc2nnncc2NC1: 0.0
- CC(C)[C@@H]1Cc2c(Br)ncnc2[C@@H](C#N)[C@@]1(NO)[C@@H](C)N: 3.3

## C6H9NO2 (±0.4 kcal/mol)

- CC(C)(CC#N)C(=O)O: 0.0
- C[C@@H](CCC#N)C(=O)O: 1.2
- CC(C)(C#N)CC(=O)O: 1.7
- CC(=O)O[C@@H](C)CC#N: 7.0
- CC[C@@H](C#N)OC(C)=O: 12.9
- C=COCC(=C)C(N)=O: 36.2
- C#CC[C@@H](N)OC(C)=O: 41.1
- C#C[C@@H](CN)OC(C)=O: 50.2
- C=C(C=O)CO/C=C\N: 54.7
- C#CCC(C)(C)[N+](=O)[O-]: 106.8
- C#C[C@@H](C)CC[N+](=O)[O-]: 110.7
- C#CC(C)(C)C[N+](=O)[O-]: 111.0

## C8H11NO2 (±0.2 kcal/mol)

- C/N=C(/CO)Cc1ccco1: 0.0
- C/N=C(\CO)Cc1ccco1: 3.2

## C8H14N6O2 (±0.7 kcal/mol)

- CN[C@@](OC#N)(c1nnn[nH]1)C(C)(C)OC: 0.0
- O/N=C/C1CCN([C@@H](O)n2ncnn2)CC1: 5.8

## C9H9N3O2 (±0.6 kcal/mol)

- N#C[C@@](O)(CC(N)=O)c1ccncc1: 0.0
- N#Cc1ccc([C@@H](N)C[N+](=O)[O-])cc1: 67.1
- C[C@@](N)(C#N)c1ccc([N+](=O)[O-])cc1: 67.9
- N#C[C@@H](N)Cc1ccc([N+](=O)[O-])cc1: 68.7
- N/C=C\C=N\c1ccc([N+](=O)[O-])cc1: 74.2
- O=[N+]([O-])c1ccc([C@@H]2CCN=N2)cc1: 90.0

## C8H10OS2 (±0.5 kcal/mol)

- CC(=O)CSCc1cccs1: 0.0
- CSSCOc1ccccc1: 2.6
- O=CC[C@@H](S)Cc1cccs1: 4.6
- C=C[C@@H](c1cccs1)[S@](C)=O: 29.9
- C[S@@](=O)[C@H]1C[C@@H]1c1cccs1: 34.2

## C8H12O (±0.4 kcal/mol)

- OCCC1C=CCC=C1: 0.0
- C=C/C=C/[C@@H](O)C(=C)C: 14.4
- C=CC1=C[C@@H](COC)C1: 33.5

## C7H15NOS (±0.2 kcal/mol)

- CS[C@@H]1CC[C@H]1C[C@@H](N)O: 0.0
- CS[C@@H]1CC[C@H]1C[C@H](N)O: 0.5
- CS[C@@H]1CC[C@@H]1C[C@@H](N)O: 2.4
- CS[C@@H]1CC[C@@H]1C[C@H](N)O: 2.7